Computed bonds broken and formed (isolated molecules, 298.15 K, bond dissociation enthalpies in kcal/mol, machine-learned potential, ±0.6 kcal/mol):

CC(C)(C)c1cnc(O)nc1 + OO -> Oc1cnc(O)nc1 + CC(C)(C)O; broken C-C in CC(C)(C)c1cnc(O)nc1 101.8, O-O in OO 50.1; formed C-O in Oc1cnc(O)nc1 110.9, C-O in CC(C)(C)O 96.1; ΔH 151.9 - 207.0 = -55.1 kcal/mol

CC(C)(C)c1cnc(S(C)(=O)=O)nc1 + OO -> CS(=O)(=O)c1ncc(O)cn1 + CC(C)(C)O; broken C-C in CC(C)(C)c1cnc(S(C)(=O)=O)nc1 102.0, O-O in OO 50.1; formed C-O in CS(=O)(=O)c1ncc(O)cn1 112.3, C-O in CC(C)(C)O 96.1; ΔH 152.1 - 208.4 = -56.3 kcal/mol

CC(C)(C)c1cnc([N+](=O)[O-])nc1 + C -> CC + CC(C)c1cnc([N+](=O)[O-])nc1; broken C-C in CC(C)(C)c1cnc([N+](=O)[O-])nc1 75.4, C-H in C 104.7; formed C-C in CC 90.0, C-H in CC(C)c1cnc([N+](=O)[O-])nc1 86.0; ΔH 180.1 - 176.0 = 4.1 kcal/mol

CC(C)(C)c1ncc(-c2ccccc2)cn1 + Cl -> CC(C)(Cl)c1ncc(-c2ccccc2)cn1 + C; broken C-C in CC(C)(C)c1ncc(-c2ccccc2)cn1 74.7, Cl-H in Cl 103.0; formed C-Cl in CC(C)(Cl)c1ncc(-c2ccccc2)cn1 70.2, C-H in C 104.7; ΔH 177.7 - 174.9 = 2.8 kcal/mol